Geometry and vibrations (calculated, isolated molecules, Å, at the energy minimum):

**CCNC(=O)[C@@H](N)C(=O)OC, C6H12N2O3**

Harmonic vibrations (cm^-1): 34, 52, 68, 78, 109, 151, 188, 222, 237, 269, 282, 332, 340, 373, 435, 523, 568, 638, 682, 743, 766, 850, 897, 909, 926, 984, 1032, 1101, 1124, 1142, 1184, 1185, 1207, 1222, 1234, 1265, 1339, 1343, 1397, 1418, 1419, 1480, 1488, 1497, 1501, 1506, 1512, 1564, 1670, 1745, 1792, 3043, 3068, 3069, 3096, 3112, 3125, 3138, 3152, 3185, 3492, 3586, 3604
Zero-point energy: 5.250 eV
Entropy at 298.15 K (vibrations below 60 cm^-1 counted as 60): 468.0 J/(mol K)
Rotational constants (GHz): 2.037, 0.610, 0.551

23
C6H12N2O3
C 3.150 0.096 -1.228
C 2.162 -0.977 -1.654
N 1.127 -1.203 -0.664
C 0.046 -0.409 -0.593
O -0.194 0.507 -1.361
C -0.929 -0.776 0.541
N -0.272 -1.541 1.588
C -1.530 0.523 1.049
O -1.037 1.168 1.941
O -2.646 0.849 0.404
C -3.181 2.133 0.752
H 3.664 -0.190 -0.311
H 2.627 1.035 -1.055
H 3.897 0.256 -2.005
H 2.667 -1.925 -1.829
H 1.667 -0.681 -2.577
H 1.245 -1.860 0.090
H -1.716 -1.374 0.084
H 0.158 -0.889 2.236
H -0.955 -2.065 2.116
H -4.054 2.262 0.124
H -3.453 2.156 1.804
H -2.444 2.905 0.551

**CCNC(=O)[C@@H](N)C(N)=O, C5H11N3O2**

Harmonic vibrations (cm^-1): 42, 54, 73, 105, 184, 246, 274, 280, 338, 343, 418, 431, 474, 525, 568, 626, 656, 702, 716, 758, 813, 888, 903, 928, 981, 1106, 1134, 1139, 1154, 1189, 1200, 1270, 1299, 1344, 1348, 1397, 1406, 1419, 1489, 1501, 1512, 1575, 1620, 1652, 1720, 1771, 3045, 3046, 3070, 3114, 3126, 3138, 3477, 3512, 3567, 3601, 3694
Zero-point energy: 4.833 eV
Entropy at 298.15 K (vibrations below 60 cm^-1 counted as 60): 431.3 J/(mol K)
Rotational constants (GHz): 2.162, 0.823, 0.733

21
C5H11N3O2
C 1.595 -1.933 1.467
C 0.613 -2.260 0.353
N -0.303 -1.167 0.092
C 0.022 -0.153 -0.714
O 1.077 -0.075 -1.341
C -1.044 0.943 -0.826
N -2.255 0.633 -0.089
C -0.480 2.293 -0.345
N 0.712 2.632 -0.868
O -1.123 2.993 0.418
H 1.070 -1.732 2.400
H 2.179 -1.055 1.200
H 2.278 -2.766 1.628
H 1.149 -2.461 -0.572
H 0.021 -3.139 0.602
H -1.189 -1.070 0.566
H -1.220 1.054 -1.899
H -2.490 1.450 0.466
H -3.023 0.451 -0.716
H 1.257 1.906 -1.312
H 1.156 3.458 -0.508

**CCNC(=O)[C@@H](N)[C@@H]1CO1, C6H12N2O2**

Harmonic vibrations (cm^-1): 41, 47, 82, 103, 172, 215, 265, 281, 303, 342, 375, 440, 476, 609, 612, 684, 733, 785, 829, 876, 902, 927, 955, 975, 1021, 1103, 1107, 1137, 1153, 1168, 1184, 1190, 1202, 1279, 1286, 1336, 1355, 1383, 1398, 1418, 1443, 1488, 1501, 1511, 1531, 1567, 1653, 1740, 3029, 3041, 3068, 3111, 3125, 3125, 3136, 3172, 3223, 3495, 3584, 3597
Zero-point energy: 5.138 eV
Entropy at 298.15 K (vibrations below 60 cm^-1 counted as 60): 430.4 J/(mol K)
Rotational constants (GHz): 2.267, 0.785, 0.752

22
C6H12N2O2
C 1.705 -2.337 0.344
C 1.416 -1.738 -1.023
N 0.375 -0.731 -0.974
C 0.652 0.554 -0.685
O 1.779 1.000 -0.528
C -0.566 1.460 -0.525
N -1.803 0.831 -0.967
C -0.653 1.804 0.947
C -1.422 0.993 1.885
O -1.923 2.257 1.410
H 0.819 -2.826 0.748
H 2.018 -1.556 1.034
H 2.503 -3.077 0.276
H 1.108 -2.509 -1.728
H 2.308 -1.255 -1.416
H -0.602 -0.979 -0.987
H -0.327 2.382 -1.063
H -1.900 0.922 -1.969
H -2.580 1.327 -0.545
H 0.196 2.363 1.319
H -1.141 0.984 2.929
H -1.964 0.131 1.520